A relaxed molecule: calculated positions (bohr); atoms in no particular order

atom  x (bohr)  y (bohr)  z (bohr)
H1    -3.742    -0.872    0.131
F2    -0.429    3.471     -2.197
F3    2.642     0.915     -3.033
C4    0.120     1.030     -2.682
H5    2.697     -0.331    2.699
H6    0.095     -1.372    4.508
H7    -0.307    -3.743    -0.817
H8    0.197     1.769     3.391
F9    -0.952    0.477     -4.920
Si10  -0.980    -1.167    -0.007
C11   0.658     -0.181    2.925

Bonds of each atom but hydrogen, with their lengths:
F2: C4 2.549
F3: C4 2.549
C4: F2 2.549, F3 2.549, F9 2.542, Si10 3.632
F9: C4 2.542
Si10: H1 2.781, C4 3.632, H7 2.783, C11 3.500
C11: H5 2.057, H6 2.059, H8 2.057, Si10 3.500

SMILES: C[SiH2]C(F)(F)F

Atoms in the order of the SMILES: C11, Si10, C4, F9, F2, F3